Computed reaction enthalpies from bond strengths (gas phase, 298.15 K, bond dissociation enthalpies in kcal/mol, from a machine-learned potential, ±0.4 kcal/mol)

COCCC(C)CO + hydrogen bromide (Br) → COCBr + CC(C)CO: ΔH 4.7 kcal/mol
  broken: C-C in COCCC(C)CO 88.3, Br-H in hydrogen bromide (Br) 87.2
  formed: C-Br in COCBr 69.3, C-H in CC(C)CO 101.5

CB(C)CCl + water (O) → OCCl + CBC: ΔH 21.1 kcal/mol
  broken: C-B in CB(C)CCl 100.9, O-H in water (O) 118.6
  formed: C-O in OCCl 94.6, B-H in CBC 103.8